# Calculated bond dissociation enthalpy by substituent (isolated molecules, 298.15 K, machine-learned potential, ±2 kJ/mol)

substituent,molecule,product,bond dissociation enthalpy (kJ/mol)
vinyl,C=CCNC(=O)OCC=C,[CH2]C=C + C=CCOC([NH])=O,340
phenyl,C=CCOC(=O)NCc1ccccc1,C=CCOC([NH])=O + [CH2]c1ccccc1,352
formyl,C=CCOC(=O)NCC=O,C=CCOC([NH])=O + [CH2]C=O,375
mercapto,C=CCOC(=O)NCS,C=CCOC([NH])=O + [CH2]S,380
acetyl,C=CCOC(=O)NCC(C)=O,C=CCOC([NH])=O + [CH2]C(C)=O,383
carboxy,C=CCOC(=O)NCC(=O)O,C=CCOC([NH])=O + [CH2]C(=O)O,384
methoxycarbonyl,C=CCOC(=O)NCC(=O)OC,C=CCOC([NH])=O + [CH2]C(=O)OC,386
acetamido,C=CCOC(=O)NCNC(C)=O,C=CCOC([NH])=O + [CH2]NC(C)=O,395
H,C=CCOC(=O)NC,C=CCOC([NH])=O + [CH3],398
chloro,C=CCOC(=O)NCCl,C=CCOC([NH])=O + [CH2]Cl,401
bromo,C=CCOC(=O)NCBr,C=CCOC([NH])=O + [CH2]Br,401
isopropyl,C=CCOC(=O)NCC(C)C,C=CCOC([NH])=O + [CH2]C(C)C,406
methoxy,C=CCOC(=O)NCOC,C=CCOC([NH])=O + [CH2]OC,407
nitro,C=CCOC(=O)NC[N+](=O)[O-],C=CCOC([NH])=O + [CH2][N+](=O)[O-],409
aminomethyl,C=CCOC(=O)NCCN,C=CCOC([NH])=O + [CH2]CN,410
hydroxymethyl,C=CCOC(=O)NCCO,C=CCOC([NH])=O + [CH2]CO,410
benzyl,C=CCOC(=O)NCCc1ccccc1,C=CCOC([NH])=O + [CH2]Cc1ccccc1,411
hydroxy,C=CCOC(=O)NCO,C=CCOC([NH])=O + [CH2]O,413
methylsulfonyl,C=CCOC(=O)NCS(C)(=O)=O,C=CCOC([NH])=O + [CH2]S(C)(=O)=O,419
fluoro,C=CCOC(=O)NCF,C=CCOC([NH])=O + [CH2]F,428